Calculated positions (Å), relaxed molecules. Atoms in no particular order

{"atoms": ["C", "H", "H", "N", "C", "O", "O", "C", "H", "C", "H", "O", "H", "C", "O", "H", "N"],
 "positions": [[-0.426, 0.012, -1.148], [0.668, -1.542, -0.194], [2.09, 0.004, 1.147], [1.018, 1.714, 0.644], [-0.982, -0.85, -2.187], [0.063, 2.387, 0.993], [1.957, 2.09, -0.033], [0.171, -0.611, 0.072], [-0.938, -1.923, -2.058], [1.041, 0.252, 1.033], [-0.832, 1.012, -1.038], [-1.805, -1.288, 1.523], [-1.779, -0.473, -2.813], [-0.752, -0.771, 1.302], [0.284, -0.21, -2.365], [0.074, 0.278, 3.029], [0.148, -0.082, 2.092]]}

Bonds of each atom but hydrogen, with their lengths:
C1: C5 1.460, C8 1.494, H11 1.085, O15 1.426
N4: O6 1.219, O7 1.217, C10 1.513
C5: C1 1.460, H9 1.082, H13 1.081, O15 1.430
O6: N4 1.219
O7: N4 1.217
C8: C1 1.494, H2 1.088, C10 1.557, C14 1.546
C10: H3 1.084, N4 1.513, C8 1.557, N17 1.425
O12: C14 1.194
C14: C8 1.546, O12 1.194, N17 1.382
O15: C1 1.426, C5 1.430
N17: C10 1.425, C14 1.382, H16 1.007

Double bonds: N4=O6, O12=C14

C10 [C@H]: H3, N4, C8 anticlockwise seen from N17

SMILES: O=C1N[C@H]([N+](=O)[O-])[C@@H]1[C@@H]1CO1

Atoms in the order of the SMILES: O12, C14, N17, C10, N4, O6, O7, C8, C1, C5, O15


{"atoms": ["H", "C", "C", "H", "H", "H", "H", "H", "C", "H", "Cl", "C", "C", "H", "H", "H", "C", "H", "C", "O", "C", "C"],
 "positions": [[2.4, -1.148, -1.638], [-1.706, 0.477, 1.274], [2.097, -1.936, -0.965], [-0.529, 3.061, 3.686], [0.575, -3.043, -0.044], [0.271, -0.197, 0.756], [1.093, 2.698, -1.354], [-2.6, 0.821, 0.751], [-0.296, -1.538, -1.427], [1.719, 1.469, -0.124], [3.417, -2.747, -0.207], [-0.638, 0.131, 0.239], [0.827, -2.255, -0.742], [-1.131, 1.675, -1.244], [-0.9, -2.244, -1.995], [-1.973, -0.438, 1.803], [0.898, 1.847, -0.718], [0.103, -0.791, -2.118], [-0.309, 1.292, -0.648], [-1.197, -0.947, -0.505], [-0.866, 2.324, 3.0], [-1.257, 1.491, 2.223]]}

Bonds of each atom but hydrogen, with their lengths:
C2: H8 1.091, C12 1.527, H16 1.090, C22 1.460
C3: H1 1.080, Cl11 1.725, C13 1.328
C9: C13 1.498, H15 1.089, H18 1.093, O20 1.418
Cl11: C3 1.725
C12: C2 1.527, H6 1.096, C19 1.498, O20 1.424
C13: C3 1.328, H5 1.082, C9 1.498
C17: H7 1.080, H10 1.082, C19 1.330
C19: C12 1.498, H14 1.085, C17 1.330
O20: C9 1.418, C12 1.424
C21: H4 1.062, C22 1.204
C22: C2 1.460, C21 1.204

Double bonds: C3=C13, C17=C19
Triple bond: C21#C22

C12 [C@H]: H6, C19, O20 anticlockwise seen from C2
C13=C3 E: C9 and Cl11 on opposite sides

SMILES: C#CC[C@H](C=C)OC/C=C/Cl

Atoms in the order of the SMILES: C21, C22, C2, C12, C19, C17, O20, C9, C13, C3, Cl11